# Reaction enthalpies from bond strengths (computed, gas phase, 298.15 K, bond dissociation enthalpies in kcal/mol, ±0.5 kcal/mol)

CC(C)c1ccc(N)[nH]1 + C -> CC(C)C + Nc1ccc[nH]1; broken C-C in CC(C)c1ccc(N)[nH]1 108.2, C-H in C 104.7; formed C-C in CC(C)C 88.2, C-H in Nc1ccc[nH]1 119.5; ΔH 212.9 - 207.7 = 5.2 kcal/mol

CC(C)c1ccc([Si](C)(C)C)[nH]1 + F -> CF + CCc1ccc([Si](C)(C)C)[nH]1; broken C-C in CC(C)c1ccc([Si](C)(C)C)[nH]1 74.1, F-H in F 136.3; formed C-F in CF 110.3, C-H in CCc1ccc([Si](C)(C)C)[nH]1 84.7; ΔH 210.4 - 195.0 = 15.4 kcal/mol